Bond strengths of NNc1c[nH]nc1S(N)(=O)=O (calculated, isolated molecules, 298.15 K, from a machine-learned potential, ±0.02 eV)

bond: radicals formed, bond dissociation enthalpy (eV)
C-H: NNc1[c][nH]nc1S(N)(=O)=O + [H] (hydrogen atom), 4.868
N-H: [NH]S(=O)(=O)c1n[nH]cc1NN + [H] (hydrogen atom), 4.664
C-N: [NH]N + NS(=O)(=O)c1[c]c[nH]n1, 4.004
C-S: NNc1[c]n[nH]c1 + N[S](=O)=O, 3.955
N-H: NNC1=C[N]N=C1S(N)(=O)=O + [H] (hydrogen atom), 3.881
N-H: [NH]Nc1c[nH]nc1S(N)(=O)=O + [H] (hydrogen atom), 3.454
N-S: NNc1c[nH]nc1[S](=O)=O + [NH2] (amino radical), 3.409
N-H: N[N]c1c[nH]nc1S(N)(=O)=O + [H] (hydrogen atom), 3.286
N-N: [NH2] (amino radical) + [NH]c1c[nH]nc1S(N)(=O)=O, 2.382